Geometry, calculated (isolated molecules, Å, at the energy minimum):

24
C10H8F2N2O2
C -1.99 1.02 0.17
F -0.77 0.62 -3.58
H -1.94 -1.07 -1.23
N 4.34 -1.83 3.15
C 2.39 -0.92 1.70
C 0.30 0.06 0.15
C 0.05 -0.90 1.13
H 0.91 -2.14 2.66
C 3.47 -1.43 2.50
H -0.96 -1.26 1.30
C -1.77 0.06 -2.87
H -0.48 1.44 -1.27
H 3.65 0.41 0.57
C 2.64 0.05 0.73
O -2.92 0.32 0.45
C -0.83 0.58 -0.72
F -2.69 1.06 -2.70
H -2.55 2.44 1.24
H -2.24 -0.73 -3.45
N -1.27 -0.44 -1.66
O -1.81 2.25 0.65
C 1.59 0.53 -0.04
C 1.09 -1.39 1.90
H 1.78 1.28 -0.80

Structure: N#Cc1ccc([C@@H](NC(F)F)C(=O)O)cc1

27
C11H10N2O4
H -1.77 1.02 2.69
H 1.08 1.38 0.40
H -0.05 -0.37 -3.76
H 0.59 0.52 2.75
C -1.35 -2.69 -3.55
C -0.91 -2.39 -1.16
N -1.81 -3.31 -4.42
C 0.28 -0.44 -0.38
O 0.28 3.16 1.95
C 2.25 -0.18 1.15
H 0.91 0.95 -1.90
C 0.40 0.01 -1.69
O -1.92 3.40 1.61
O 3.07 -0.26 0.09
H -0.47 -1.97 0.90
H 3.92 -0.58 0.42
C -0.79 -1.93 -2.47
C 0.88 0.36 0.76
C -0.37 -1.64 -0.12
N 0.03 0.33 1.93
C -0.81 2.67 1.81
H -1.66 4.33 1.63
H -1.42 -3.32 -0.96
C -0.14 -0.72 -2.74
H -1.70 0.94 0.95
O 2.58 -0.47 2.27
C -1.12 1.19 1.84

Structure: N#Cc1ccc([C@@H](NCC(=O)O)C(=O)O)cc1

26
C10H11N3O2
H 1.64 1.06 1.29
N 0.29 5.74 -1.55
H 1.68 -2.38 -2.27
C 0.36 -1.79 -1.09
H -0.51 -1.91 3.35
H 1.67 3.46 0.69
C 0.24 0.53 -0.24
C 0.28 4.62 -1.27
H -0.73 -3.33 0.82
H -2.10 -2.73 1.77
O -0.53 -2.31 -1.70
C -1.06 -2.53 1.49
H -1.17 0.31 -1.85
O 1.65 -1.87 -1.45
C 1.03 1.42 0.47
H 1.01 -1.14 0.84
C -0.55 1.00 -1.29
N -1.05 -1.22 0.86
N -0.14 -2.50 2.61
C -0.54 2.34 -1.63
C 0.26 3.23 -0.91
H -0.01 -3.43 2.99
H -1.15 2.71 -2.45
C 0.19 -0.93 0.16
C 1.05 2.77 0.14
H -1.83 -1.14 0.22

Structure: N#Cc1ccc([C@@H](NCN)C(=O)O)cc1